Calculated enthalpies of homolysis (gas phase, 298.15 K, ±0.6 kcal/mol)

[C-]#[N+]Cc1ccc(C(F)(F)F)cc1:

bond: radicals formed | enthalpy of homolysis (kcal/mol)
C-H: [C-]#[N+][CH]c1ccc(C(F)(F)F)cc1 + hydrogen atom ([H]) | 81.8
C-C: [C-]#[N+][CH2] + FC(F)(F)c1cc[c]cc1 | 95.3
C-C: [C-]#[N+]Cc1cc[c]cc1 + F[C](F)F | 110.0
C-H: [C-]#[N+]Cc1[c]cc(C(F)(F)F)cc1 + hydrogen atom ([H]) | 113.7
C-H: [C-]#[N+]Cc1c[c]c(C(F)(F)F)cc1 + hydrogen atom ([H]) | 114.5
C-F: [C-]#[N+]Cc1ccc([C](F)F)cc1 + fluorine atom ([F]) | 118.6

CS(=O)CS(N)(=O)=O:

C-S: C[S]=O + [CH2]S(N)(=O)=O | 56.0
C-S: methyl radical ([CH3]) + NS(=O)(=O)C[S]=O | 57.0
C-S: [CH2]S(C)=O + N[S](=O)=O | 74.2
N-S: CS(=O)C[S](=O)=O + amino radical ([NH2]) | 81.9
C-H: CS(=O)[CH]S(N)(=O)=O + hydrogen atom ([H]) | 100.5
C-H: [CH2]S(=O)CS(N)(=O)=O + hydrogen atom ([H]) | 102.6
N-H: CS(=O)CS([NH])(=O)=O + hydrogen atom ([H]) | 108.5

CSCC(C)(C)Cc1ccccc1:

C-S: methyl radical ([CH3]) + CC(C)(C[S])Cc1ccccc1 | 72.6
C-S: C[S] + [CH2]C(C)(C)Cc1ccccc1 | 74.0
C-C: CSC[C](C)C + benzyl radical ([CH2]c1ccccc1) | 74.1
C-C: [CH2]SC + C[C](C)Cc1ccccc1 | 79.7
C-C: CSC[C](C)Cc1ccccc1 + methyl radical ([CH3]) | 86.0
C-H: CSCC(C)(C)[CH]c1ccccc1 + hydrogen atom ([H]) | 92.6
C-H: CS[CH]C(C)(C)Cc1ccccc1 + hydrogen atom ([H]) | 92.6
C-H: [CH2]SCC(C)(C)Cc1ccccc1 + hydrogen atom ([H]) | 93.5
C-H: [CH2]C(C)(CSC)Cc1ccccc1 + hydrogen atom ([H]) | 102.6
C-C: [CH2]C(C)(C)CSC + phenyl radical ([c]1ccccc1) | 104.4
C-H: CSCC(C)(C)Cc1c[c]ccc1 + hydrogen atom ([H]) | 112.3
C-H: CSCC(C)(C)Cc1[c]cccc1 + hydrogen atom ([H]) | 112.8
C-H: CSCC(C)(C)Cc1cc[c]cc1 + hydrogen atom ([H]) | 112.8

Oc1ccc(C(F)F)c2c(F)cccc12:

O-H: [O]c1ccc(C(F)F)c2c(F)cccc12 + hydrogen atom ([H]) | 83.2
C-H: Oc1ccc([C](F)F)c2c(F)cccc12 + hydrogen atom ([H]) | 97.2
C-F: Oc1ccc([CH]F)c2c(F)cccc12 + fluorine atom ([F]) | 105.5
C-C: Oc1cc[c]c2c(F)cccc12 + F[CH]F | 105.6
C-O: hydroxyl radical ([OH]) + Fc1cccc2[c]ccc(C(F)F)c12 | 112.8
C-H: Oc1ccc(C(F)F)c2c(F)cc[c]c12 + hydrogen atom ([H]) | 113.1
C-H: Oc1ccc(C(F)F)c2c(F)c[c]cc12 + hydrogen atom ([H]) | 113.5
C-H: Oc1c[c]c(C(F)F)c2c(F)cccc12 + hydrogen atom ([H]) | 114.0
C-H: Oc1[c]cc(C(F)F)c2c(F)cccc12 + hydrogen atom ([H]) | 114.0
C-H: Oc1ccc(C(F)F)c2c(F)[c]ccc12 + hydrogen atom ([H]) | 115.5
C-F: Oc1ccc(C(F)F)c2[c]cccc12 + fluorine atom ([F]) | 123.9

C=CCNS(=O)(=O)c1cccc(SC)c1:

C-S: C=CCNS(=O)(=O)c1cccc([S])c1 + methyl radical ([CH3]) | 69.2
N-S: C=CC[NH] + CSc1cccc([S](=O)=O)c1 | 74.9
C-N: allyl radical ([CH2]C=C) + CSc1cccc(S([NH])(=O)=O)c1 | 75.1
C-H: C=C[CH]NS(=O)(=O)c1cccc(SC)c1 + hydrogen atom ([H]) | 80.9
C-S: C=CCN[S](=O)=O + CSc1c[c]ccc1 | 85.5
C-S: C=CCNS(=O)(=O)c1c[c]ccc1 + C[S] | 87.2
C-H: [CH2]Sc1cccc(S(=O)(=O)NCC=C)c1 + hydrogen atom ([H]) | 94.6
C-C: vinyl radical ([CH]=C) + [CH2]NS(=O)(=O)c1cccc(SC)c1 | 96.0
N-H: C=CC[N]S(=O)(=O)c1cccc(SC)c1 + hydrogen atom ([H]) | 103.6
C-H: C=[C]CNS(=O)(=O)c1cccc(SC)c1 + hydrogen atom ([H]) | 110.0
C-H: [CH]=CCNS(=O)(=O)c1cccc(SC)c1 + hydrogen atom ([H]) | 112.1
C-H: C=CCNS(=O)(=O)c1c[c]cc(SC)c1 + hydrogen atom ([H]) | 113.1
C-H: C=CCNS(=O)(=O)c1[c]c(SC)ccc1 + hydrogen atom ([H]) | 113.7
C-H: C=CCNS(=O)(=O)c1cc[c]c(SC)c1 + hydrogen atom ([H]) | 113.7
C-H: C=CCNS(=O)(=O)c1[c]ccc(SC)c1 + hydrogen atom ([H]) | 115.0

C=CC1CC(NC(C)=O)CO1:

C-H: C=C[C]1CC(NC(C)=O)CO1 + hydrogen atom ([H]) | 79.9
C-C: C=CC1CC(N[C]=O)CO1 + methyl radical ([CH3]) | 88.7
C-H: C=CC1CC(NC(C)=O)[CH]O1 + hydrogen atom ([H]) | 94.5
C-H: C=CC1C[C](NC(C)=O)CO1 + hydrogen atom ([H]) | 94.7
C-N: C=CC1C[CH]CO1 + CC([NH])=O | 95.4
C-C: vinyl radical ([CH]=C) + CC(=O)NC1C[CH]OC1 | 96.7
C-N: C=CC1CC([NH])CO1 + acetyl radical (C[C]=O) | 97.2
C-H: [CH2]C(=O)NC1COC(C=C)C1 + hydrogen atom ([H]) | 98.4
C-H: C=CC1[CH]C(NC(C)=O)CO1 + hydrogen atom ([H]) | 100.2
N-H: C=CC1CC([N]C(C)=O)CO1 + hydrogen atom ([H]) | 107.8
C-H: C=[C]C1CC(NC(C)=O)CO1 + hydrogen atom ([H]) | 109.0
C-H: [CH]=CC1CC(NC(C)=O)CO1 + hydrogen atom ([H]) | 111.9